Geometry (calculated, isolated molecules, Å, at the energy minimum)

38
C14H17FN4OS
N 0.4088 0.1860 0.0294
N -3.4184 -3.8394 -1.2446
H 0.3375 3.4836 0.3685
C 3.1852 1.2256 -0.3008
H 4.2456 1.3010 -0.5302
O -0.1077 -2.0087 0.4001
H 3.5343 -0.1675 1.2734
H 2.2378 -1.2017 -1.2965
C 2.9245 -1.2900 -0.4553
H 2.6618 -2.1908 0.0952
C 2.8392 -0.0620 0.4350
C -3.1078 -1.4158 -2.5430
H -0.5062 1.5221 2.3517
C 1.5433 1.5369 1.7648
H 0.6267 4.9291 4.5755
N -0.3258 2.8046 0.7280
H 1.9721 1.3560 2.7491
C -4.0208 -2.3412 -3.0090
H 3.9339 -1.4026 -0.8503
C 1.4519 0.1819 1.0412
C 0.2065 2.2670 1.9869
H -2.9836 -0.4705 -3.0559
H -1.1911 3.2949 0.9150
H -0.0389 1.0867 -0.1194
C -4.1133 -3.5328 -2.3041
H -1.4696 0.1465 -1.4441
H 2.6115 1.3053 -1.2240
S 2.7424 2.5720 0.8364
C -2.5361 -2.9384 -0.7888
C 0.5041 4.1672 3.8462
C -2.3409 -1.7053 -1.4108
H -1.9655 -3.2094 0.0829
C 0.3653 3.2994 3.0210
C -0.3583 -0.9387 -0.1232
H 1.2153 -0.6044 1.7602
F -4.9842 -4.4539 -2.7301
N -1.4471 -0.7292 -0.9511
H -4.6323 -2.1636 -3.8793
SMILES: C#C[C@@H](N)[C@@H]1SC[C@H](C)[C@@H]1NC(=O)Nc1ccc(F)nc1

38
C14H17FN4OS
C 2.5892 4.2155 -0.5749
C -0.1895 0.2063 -1.5606
C -1.7032 1.4989 -2.9297
H -1.9724 1.7627 -3.9494
C 0.6270 1.4972 -1.6459
H -2.5692 -1.0180 -3.7953
H -0.3783 -0.6854 5.4199
C -0.1559 -1.3085 4.5681
H -0.3117 0.0540 -3.6861
H 1.9754 1.1203 -0.0581
O 1.1158 -2.8726 -0.2445
C -1.0102 0.1430 -2.8466
C 0.0718 -2.6691 4.7206
H 3.1052 5.1380 -0.6775
C 0.6879 -1.7336 -0.2051
N 0.2513 -1.1045 0.9343
C -0.0844 -0.8100 3.2830
C 2.0037 3.1675 -0.4645
H 1.4344 1.3583 -2.3662
H 0.6604 2.3552 1.5760
C -1.9946 -1.0137 -2.8701
S -0.5330 2.7490 -2.2836
H -2.6934 -0.9340 -2.0360
H -0.8967 0.2939 -0.7338
H 0.6520 -3.7178 1.7240
F 0.0085 -3.1865 5.9530
H -2.6053 1.5008 -2.3182
N 0.3440 -3.5017 3.7563
H -1.4807 -1.9705 -2.7866
N 0.2478 1.9506 0.7441
H 0.9314 -1.4778 -2.1549
C 1.2621 1.9088 -0.3160
H -0.2598 0.2405 3.0917
N 0.6368 -0.9568 -1.3453
C 0.2108 -1.6684 2.2178
H -0.4878 2.5869 0.4496
H 0.0930 -0.1010 0.9040
C 0.4176 -3.0174 2.5065
SMILES: C#C[C@@H](N)[C@@H]1SC[C@H](C)[C@H]1NC(=O)Nc1ccc(F)nc1

18
C7H7FN2O
H 0.6239 4.3064 -0.4866
C 0.2203 1.0195 -0.2947
N 1.1346 -1.7443 0.3528
H 1.2512 -2.1768 -0.5559
N -0.4007 -0.2044 -0.5471
H -0.3271 -0.8238 1.4683
C 0.6000 3.2416 -0.3623
C -0.2554 2.2780 -0.7686
H 1.2896 -2.4562 1.0551
H -2.8453 -3.8622 -0.0179
C -2.1074 -3.1103 0.1151
H -1.3678 -0.0887 -0.8082
C -0.2247 -1.2369 0.4572
H 2.0898 0.7063 0.8791
C -1.2704 -2.2564 0.2647
F -1.3747 2.4279 -1.4796
O 1.6005 2.6639 0.3475
C 1.3634 1.3164 0.3812
SMILES: C#C[C@@H](N)Nc1cocc1F

26
C10H10F3N3
C 1.7898 0.5559 -0.8849
H -0.5486 -2.7336 -0.3814
C 1.0156 -0.5965 -0.8853
C -0.5652 0.5020 0.5479
C -0.1872 -0.6273 -0.1577
C 0.2104 1.6681 0.5474
H 2.0186 2.5705 -0.2049
H -1.4790 0.4755 1.1296
N -2.1401 -1.7456 -1.2475
C -2.3510 -2.1622 2.1609
F 2.6223 -1.5490 -2.3199
N -0.2507 2.7786 1.2396
H 2.7153 0.5741 -1.4401
H 1.5327 3.4009 1.9003
H -2.7011 -0.9143 -1.1079
F 1.7478 -2.8427 -0.8437
C 1.3991 1.6869 -0.1807
C -1.7963 -2.0174 1.1013
H -1.6755 -1.6478 -2.1412
H 0.7861 4.4173 0.8512
F 0.5922 -2.2216 -2.5482
C -1.1269 -1.8319 -0.1908
H -2.8389 -2.3087 3.0925
N 0.6365 3.7956 1.6333
C 1.4973 -1.7941 -1.6451
H -0.9032 2.5675 1.9752
SMILES: C#C[C@@H](N)c1cc(NN)ccc1C(F)(F)F

26
C11H12N2O
C 0.0155 -0.8963 0.5682
H -0.0345 -1.8726 1.0180
H 0.1939 2.6049 -1.0645
O -1.9769 -2.6391 1.7036
H 2.1307 -0.9537 0.2806
C -1.0696 1.1178 -0.1861
H -4.6519 -2.5830 0.8142
H 2.8431 2.3572 -0.2307
C 3.7672 0.5749 -0.7539
H -4.8030 -1.0036 1.5989
C 4.7193 -0.1629 -0.6943
H -1.9718 1.7027 -0.3177
C -4.2574 -1.9450 1.6038
C -2.7719 -1.7769 1.3866
N -2.4231 -0.5964 0.7859
C -1.1471 -0.1498 0.4001
H -3.1771 0.0358 0.5851
C 2.6340 1.5048 -0.8827
H 5.5546 -0.8155 -0.6348
C 0.1464 1.6309 -0.5989
N 2.4836 2.0471 -2.2374
C 1.3196 0.8910 -0.4355
H -4.4087 -2.4506 2.5525
H 3.3596 2.4598 -2.5327
C 1.2338 -0.3655 0.1479
H 2.2918 1.2841 -2.8760
SMILES: C#C[C@@H](N)c1ccc(NC(C)=O)cc1

36
C14H17N5
C -0.1954 2.7176 2.1231
H -1.8074 2.8775 3.3788
H 0.3533 4.5766 0.4021
H 0.3357 1.9778 2.7192
H 0.0903 -4.4258 -1.9308
C 0.6299 2.4857 -2.0331
H 1.8855 -2.1175 -3.4786
H 0.2214 3.6973 2.3744
C -1.3489 -1.5282 2.1576
C 0.3901 1.2362 -1.3951
H 0.5216 -0.5822 3.7240
N 0.2690 -2.3716 -2.1294
H 1.2814 -1.1586 2.4137
H 0.7372 0.1023 -3.1830
H -2.1407 3.2817 1.8394
H 0.2752 -1.7697 -4.1350
C 0.0733 1.2214 -0.0132
H 1.4595 -3.7423 -1.0325
C 0.3373 3.6109 -0.0879
N 0.6036 3.6377 -1.4211
C 0.4824 0.0477 -2.1358
C 0.4189 -3.5772 -1.3345
C 0.2446 -1.1535 -1.4915
C 0.8309 -2.4180 -3.4593
N -0.0687 -1.1806 -0.1736
C -0.5222 -0.3231 1.9925
H 0.7539 -3.4352 -3.8329
N -1.6317 2.6230 2.4150
C -0.1713 -0.0801 0.5332
C -2.0294 -2.4959 2.3922
H -0.1922 -3.5042 -0.4425
H -1.1120 0.5184 2.3509
N 0.7345 -0.3761 2.7552
H 0.8526 2.4917 -3.0952
C 0.0688 2.4873 0.6582
H -2.6309 -3.3510 2.5755
SMILES: C#C[C@@H](N)c1nc(N(C)C)cc2cncc(CN)c12